**Proton affinities (computed, gas phase, 298.15 K, ±0.5 kcal/mol)**

**CCN1CCC(Cc2ccccc2)CC1**

ion formed: atom, proton affinity (kcal/mol)
CC[NH+]1CCC(Cc2ccccc2)CC1: N, 235.4

**CCN1CCC(N(C)C)CC1**

CCN1CCC([NH+](C)C)CC1: N, 236.8
CC[NH+]1CCC(N(C)C)CC1: N, 234.5

**CCN1CCC(OC(C)=O)CC1**

CC[NH+]1CCC(OC(C)=O)CC1: N, 232.5
CCN1CCC(OC(C)=[OH+])CC1: O, 202.7

**CCN1CCC(S)CC1**

CC[NH+]1CCC(S)CC1: N, 231.2
CCN1CCC([SH2+])CC1: S, 194.8